Conformers of ON[C@@H]1CCC[C@H]2[C@@H]1c1scnc1[C@@H]2Oc1cncc2nn[nH]c12 (computed, gas phase, atoms numbered as in the SMILES, hydrogens last, from a machine-learned potential, ±0.4 kJ/mol)

conformer: shape, relative energy (kJ/mol)
1: H25-O1-N2-C3 124°; O1-N2-C3-C4 -69°; C13-C14-O15-C16 111°; C14-O15-C16-C17 131°; N2 on C3 equatorial; C14 on C7 equatorial; C9 on C8 axial; hydrogen bond N23-H···N12 1.90 Å, 0.0
2: H25-O1-N2-C3 126°; O1-N2-C3-C4 -67°; C13-C14-O15-C16 110°; C14-O15-C16-C17 117°; N2 on C3 axial; C14 on C7 axial; C9 on C8 equatorial; hydrogen bond N23-H···N12 1.93 Å, 3.4
3: H25-O1-N2-C3 125°; O1-N2-C3-C4 169°; C13-C14-O15-C16 112°; C14-O15-C16-C17 129°; N2 on C3 equatorial; C14 on C7 equatorial; C9 on C8 axial; hydrogen bond N23-H···N12 1.91 Å, 3.6
4: H25-O1-N2-C3 -125°; O1-N2-C3-C4 -63°; C13-C14-O15-C16 112°; C14-O15-C16-C17 130°; N2 on C3 equatorial; C14 on C7 equatorial; C9 on C8 axial; hydrogen bond N23-H···N12 1.92 Å, 7.2
5: H25-O1-N2-C3 -128°; O1-N2-C3-C4 -164°; C13-C14-O15-C16 170°; C14-O15-C16-C17 4°; N2 on C3 equatorial; C14 on C7 equatorial; C9 on C8 axial, 10.2